**Geometry, calculated (gas phase, Å, at the energy minimum)**

19
C5H11NO2
O -0.8476 -0.8596 -0.9443
H 0.1185 -2.6640 0.5896
H 0.7399 -2.4874 2.8688
O -0.2703 -0.7326 1.2198
C -0.0941 1.8559 -1.3897
N -0.2292 -2.6306 2.6268
H 1.2861 0.3477 -2.0976
C 1.2339 1.4310 -2.0000
H -0.1429 2.9439 -1.3323
H -1.1866 1.7170 0.4760
C -0.4984 -0.2045 0.0069
H -1.5557 -2.3437 1.0674
H 1.3661 1.8618 -2.9911
H -0.9152 1.5285 -2.0266
H 2.0689 1.7592 -1.3795
H -0.8033 -2.1707 3.3176
C -0.2975 1.2894 0.0067
H 0.5414 1.5255 0.6619
C -0.5139 -2.1670 1.3194

Structure: CCCC(=O)OCN